Bond dissociation enthalpies (computed, gas phase, 298.15 K, from a machine-learned potential, ±2 kJ/mol):

C#CCCC(C#N)C(C)C

bond: radicals formed | bond dissociation enthalpy (kJ/mol)
C-H: [C]#CCCC(C#N)C(C)C + hydrogen atom ([H]) | 557.6
C-C: [C]#C + [CH2]CC(C#N)C(C)C | 526.4
C-C: C#CCC[CH]C(C)C + [C]#N | 507.5
C-H: C#CCCC(C#N)C([CH2])C + hydrogen atom ([H]) | 429.0
C-H: C#CC[CH]C(C#N)C(C)C + hydrogen atom ([H]) | 421.5
C-H: C#CCCC(C#N)[C](C)C + hydrogen atom ([H]) | 410.1
C-H: C#CCC[C](C#N)C(C)C + hydrogen atom ([H]) | 383.0
C-H: C#C[CH]CC(C#N)C(C)C + hydrogen atom ([H]) | 376.4
C-C: C#CCCC(C#N)[CH]C + methyl radical ([CH3]) | 375.5
C-C: C#CC[CH2] + CC(C)[CH]C#N | 349.5
C-C: C#CCC[CH]C#N + isopropyl radical (C[CH]C) | 340.5
C-C: C#C[CH2] + [CH2]C(C#N)C(C)C | 335.0

ON=C(COC(F)(F)F)c1ccc(Cl)cc1

C-F: ON=C(CO[C](F)F)c1ccc(Cl)cc1 + fluorine atom ([F]) | 534.9
C-H: ON=C(COC(F)(F)F)c1c[c]c(Cl)cc1 + hydrogen atom ([H]) | 480.5
C-H: ON=C(COC(F)(F)F)c1[c]cc(Cl)cc1 + hydrogen atom ([H]) | 471.5
C-C: ON=[C]COC(F)(F)F + Clc1cc[c]cc1 | 468.0
C-O: [O]CC(=NO)c1ccc(Cl)cc1 + F[C](F)F | 434.9
C-Cl: ON=C(COC(F)(F)F)c1cc[c]cc1 + chlorine atom ([Cl]) | 406.4
C-C: ON=[C]c1ccc(Cl)cc1 + [CH2]OC(F)(F)F | 383.8
C-H: ON=C([CH]OC(F)(F)F)c1ccc(Cl)cc1 + hydrogen atom ([H]) | 359.8
C-O: [CH2]C(=NO)c1ccc(Cl)cc1 + [O]C(F)(F)F | 344.7
O-H: [O]N=C(COC(F)(F)F)c1ccc(Cl)cc1 + hydrogen atom ([H]) | 343.5
N-O: hydroxyl radical ([OH]) + [N]=C(COC(F)(F)F)c1ccc(Cl)cc1 | 262.9

COC(=O)CC1CC1

C-H: COC(=O)CC1[CH]C1 + hydrogen atom ([H]) | 455.6
C-H: COC(=O)C[C]1CC1 + hydrogen atom ([H]) | 448.0
C-O: methoxy radical (C[O]) + O=[C]CC1CC1 | 418.7
C-H: [CH2]OC(=O)CC1CC1 + hydrogen atom ([H]) | 415.4
C-C: [CH2]C(=O)OC + [CH]1CC1 | 395.8
C-C: CO[C]=O + [CH2]C1CC1 | 378.9
C-H: COC(=O)[CH]C1CC1 + hydrogen atom ([H]) | 377.5
C-O: methyl radical ([CH3]) + [O]C(=O)CC1CC1 | 365.3

O=Cc1cncc(C=O)c1

C-H: O=Cc1[c]c(C=O)cnc1 + hydrogen atom ([H]) | 476.7
C-H: O=Cc1[c]ncc(C=O)c1 + hydrogen atom ([H]) | 451.1
C-C: formyl radical ([CH]=O) + O=Cc1c[c]cnc1 | 408.4
C-H: O=[C]c1cncc(C=O)c1 + hydrogen atom ([H]) | 381.5